Bonds broken and formed, computed (gas phase, 298.15 K, bond dissociation enthalpies in kJ/mol, ±2 kJ/mol):

N#Cc1coc(C=O)n1 + bromine, BrBr -> N#Cc1coc(Br)n1 + O=CBr
Broken: C-C in N#Cc1coc(C=O)n1 428.3, Br-Br in bromine, BrBr 192.5
Formed: C-Br in N#Cc1coc(Br)n1 353.2, C-Br in O=CBr 283.1
ΔH = 620.8 - 636.3 = -15.5 kJ/mol

C1CNC2SCCC2C1 + chlorine, ClCl -> hydrogen chloride, Cl + ClC1CC2CCCNC2S1
Broken: H-C in C1CNC2SCCC2C1 380.9, Cl-Cl in chlorine, ClCl 242.0
Formed: H-Cl in hydrogen chloride, Cl 431.1, C-Cl in ClC1CC2CCCNC2S1 310.6
ΔH = 622.9 - 741.7 = -118.8 kJ/mol